Calculated geometry and vibrations (gas phase, Å, at the energy minimum)

O=C[C@@H]1CCN([N+](=O)[O-])C(=O)C1, C6H8N2O4

Harmonic vibrations (cm^-1): 53, 77, 91, 100, 170, 200, 252, 275, 288, 377, 440, 474, 513, 569, 624, 663, 701, 789, 806, 845, 889, 935, 955, 990, 1037, 1066, 1095, 1159, 1171, 1185, 1246, 1270, 1302, 1306, 1318, 1326, 1383, 1401, 1420, 1422, 1470, 1494, 1525, 1654, 1783, 1809, 2927, 3014, 3046, 3051, 3061, 3102, 3138, 3143
Zero-point energy: 4.116 eV
Entropy at 298.15 K (vibrations below 60 cm^-1 counted as 60): 432.6 J/(mol K)
Rotational constants (GHz): 2.190, 0.575, 0.484

20
O=C[C@@H]1CCN([N+](=O)[O-])C(=O)C1
H -1.0125 -0.7546 1.3945
C -0.0080 1.0656 0.8376
N 0.1373 -1.8376 -2.2459
H -1.9162 -1.2738 -0.8241
O 1.0755 -2.5755 -2.4092
O 0.8597 1.5057 3.0336
N 0.1343 -1.0759 -1.0426
C 1.3174 0.3930 0.5228
O 2.2552 -0.3255 -1.5568
H -1.4216 0.2961 -1.4477
C -1.1487 0.0624 0.6834
C -0.0257 1.6473 2.2285
H 2.1412 1.1006 0.5032
H -0.1885 1.8949 0.1436
C 1.3236 -0.3322 -0.8007
H -0.9396 2.2126 2.4874
O -0.8340 -1.7025 -2.9688
H -2.1122 0.5295 0.8900
H 1.5372 -0.3430 1.2993
C -1.1744 -0.4869 -0.7283

O=S(=O)(Nc1ccccc1)[C@@H]1CCCc2ccccc21, C16H17NO2S

Harmonic vibrations (cm^-1): 21, 41, 58, 70, 111, 130, 159, 195, 215, 264, 272, 294, 318, 332, 347, 384, 417, 445, 460, 469, 498, 507, 525, 550, 581, 607, 624, 625, 644, 705, 714, 758, 766, 775, 794, 829, 840, 851, 880, 896, 913, 920, 933, 963, 982, 987, 1005, 1010, 1018, 1021, 1049, 1061, 1077, 1103, 1108, 1140, 1163, 1173, 1175, 1180, 1198, 1203, 1222, 1231, 1245, 1265, 1268, 1303, 1317, 1330, 1345, 1349, 1375, 1384, 1387, 1397, 1438, 1482, 1486, 1497, 1503, 1508, 1531, 1532, 1623, 1640, 1649, 1651, 3013, 3033, 3040, 3062, 3079, 3093, 3121, 3169, 3170, 3186, 3187, 3195, 3199, 3208, 3208, 3224, 3556
Zero-point energy: 8.248 eV
Entropy at 298.15 K (vibrations below 60 cm^-1 counted as 60): 537.9 J/(mol K)
Rotational constants (GHz): 0.417, 0.334, 0.265

37
O=S(=O)(Nc1ccccc1)[C@@H]1CCCc2ccccc21
H 4.3859 -1.1576 1.2672
H -0.0944 0.5446 2.0531
C 2.5427 -1.9990 1.9779
C -1.6459 0.5668 0.5865
C -0.1258 2.4726 1.1197
H 0.1139 -1.4437 -2.0038
H -1.4999 1.5040 2.4911
C 0.7452 2.0512 -0.0520
H 1.4363 1.2801 0.2922
H -0.3371 -2.1251 0.1863
C -0.8398 1.2456 1.6624
C 3.3526 -1.3731 1.0348
H -3.8572 -1.1165 -2.1223
H 1.3533 2.8715 -0.4262
C -0.1107 1.5101 -1.2018
S 0.9331 0.5725 -2.3493
H 0.4921 2.9276 1.8934
H -1.9194 0.2499 -2.7804
H -0.8574 3.2206 0.8032
C -3.2404 -0.6584 -1.3621
O 2.2493 1.1157 -2.2702
C -3.5420 -0.8267 -0.0138
C -2.7558 -0.2033 0.9427
C 2.8538 -1.0379 -0.2176
C 0.7022 -1.9331 0.4230
N 0.9875 -0.9787 -1.7939
H 3.4779 -0.5653 -0.9605
H -3.0032 -0.3028 1.9921
C 1.2194 -2.2874 1.6637
H -0.4414 2.3369 -1.8370
H 0.5822 -2.7767 2.3868
C -1.3237 0.7074 -0.7690
H 2.9428 -2.2668 2.9451
H -4.3951 -1.4190 0.2861
C 1.5194 -1.3063 -0.5150
O 0.2483 0.4875 -3.5997
C -2.1485 0.1127 -1.7329

CC(=O)Nc1nc(Cl)c[nH]1, C5H6ClN3O

Harmonic vibrations (cm^-1): 27, 68, 102, 147, 218, 265, 345, 346, 418, 507, 522, 611, 624, 636, 685, 723, 741, 806, 963, 984, 1024, 1048, 1062, 1106, 1210, 1256, 1274, 1365, 1409, 1458, 1480, 1504, 1553, 1566, 1642, 1738, 3063, 3149, 3154, 3302, 3602, 3650
Zero-point energy: 3.183 eV
Entropy at 298.15 K (vibrations below 60 cm^-1 counted as 60): 406.5 J/(mol K)
Rotational constants (GHz): 4.469, 0.514, 0.462

16
CC(=O)Nc1nc(Cl)c[nH]1
H -0.1057 1.4472 1.0702
C -0.8413 -0.5590 -2.5491
C -0.3930 0.3713 -0.6223
C 1.1468 -0.0095 2.7823
C -1.3041 0.7223 -2.4873
H 0.8457 1.0013 3.0453
H 2.2282 -0.0964 2.8578
N -0.2473 -0.7716 -1.3203
C 0.7353 -0.4104 1.3926
Cl -2.1368 1.5701 -3.7136
N -1.0267 1.3107 -1.2823
O 0.9736 -1.5181 0.9382
H 0.2187 -1.5844 -0.9473
N 0.0778 0.5433 0.6716
H -0.8776 -1.3038 -3.3199
H 0.7062 -0.7132 3.4842

CP(C)C/N=C/c1ccc(N)cc1, C10H15N2P

Harmonic vibrations (cm^-1): 28, 45, 54, 88, 133, 180, 195, 201, 232, 244, 267, 302, 316, 350, 376, 415, 425, 465, 520, 584, 612, 650, 668, 718, 728, 741, 780, 819, 830, 840, 847, 880, 913, 946, 955, 970, 985, 995, 1030, 1054, 1092, 1142, 1188, 1229, 1256, 1272, 1311, 1312, 1326, 1334, 1357, 1401, 1463, 1465, 1470, 1472, 1479, 1483, 1558, 1627, 1654, 1671, 1689, 2972, 2991, 3029, 3035, 3070, 3118, 3122, 3123, 3130, 3168, 3173, 3185, 3204, 3572, 3677
Zero-point energy: 6.336 eV
Entropy at 298.15 K (vibrations below 60 cm^-1 counted as 60): 496.8 J/(mol K)
Rotational constants (GHz): 1.886, 0.269, 0.259

28
CP(C)C/N=C/c1ccc(N)cc1
H -0.8265 1.5135 -3.8323
H -2.0532 -0.2295 5.0607
C -1.6945 -1.9509 2.3090
H 0.6035 1.0259 1.4361
H 2.7332 2.8664 -2.3301
H -0.6560 0.9380 -2.1604
C -0.1110 -0.8917 0.8116
H 3.1672 0.0454 -1.9549
C -0.0435 0.1973 1.6872
C 0.6623 -0.9347 -0.4292
C -0.9459 -1.9585 1.1408
C 1.6763 2.6205 -2.4273
H -1.0092 -2.8091 0.4736
C -0.3145 0.8009 -3.1865
H -0.5805 -0.2024 -3.5203
N 1.4493 -0.0007 -0.7915
P 1.4965 1.0474 -3.3561
H -2.6982 -1.7166 4.6757
C -0.7868 0.2125 2.8522
H 1.2315 2.5548 -1.4357
C 2.0992 -0.1502 -2.0700
C -1.6213 -0.8643 3.1811
H 1.1963 3.4191 -2.9923
H 1.9837 -1.1593 -2.4890
H -0.7325 1.0633 3.5193
H 0.5244 -1.8328 -1.0461
N -2.4098 -0.8183 4.3272
H -2.3400 -2.7861 2.5471